Conformers, calculated (isolated molecules, atoms numbered as in the SMILES, hydrogens last, machine-learned potential, ±0.4 kJ/mol):

CC(C)[C@H]1CN[C@H]2OCC[C@@H]2C1

| conformer | shape | ΔE (kJ/mol) |
| --- | --- | --- |
| 1 | C1-C2-C4-C5 -69°; C2 on C4 axial; O8 on C7 equatorial; C10 on C11 equatorial | 0.00 |
| 2 | C1-C2-C4-C5 55° | 2.16 |
| 3 | C1-C2-C4-C5 176° | 4.00 |
| 4 | C1-C2-C4-C5 179° | 8.74 |
| 5 | C1-C2-C4-C5 -58° | 8.95 |

CC(C)[C@H]1CN[C@@H]2OCC[C@@H]2C1

| conformer | shape | ΔE (kJ/mol) |
| --- | --- | --- |
| 1 | C1-C2-C4-C5 -179°; C2 on C4 axial; O8 on C7 axial; C10 on C11 equatorial | 0.00 |
| 2 | C1-C2-C4-C5 72°; C2 on C4 equatorial; O8 on C7 equatorial; C10 on C11 axial | 4.72 |
| 3 | C1-C2-C4-C5 -78°; C2 on C4 axial; O8 on C7 axial; C10 on C11 equatorial | 10.96 |
| 4 | C1-C2-C4-C5 69°; C2 on C4 axial; O8 on C7 axial; C10 on C11 equatorial | 13.61 |
| 5 | C1-C2-C4-C5 -179°; C2 on C4 equatorial; O8 on C7 equatorial; C10 on C11 axial | 14.41 |

ON[C@@H]1CC[C@H](B(O)O)CC1

| conformer | shape | ΔE (kJ/mol) |
| --- | --- | --- |
| 1 | H12-O1-N2-C3 125°; O1-N2-C3-C4 178°; C5-C6-B7-O8 29°; C6-B7-O8-H20 177°; C6-B7-O9-H21 3°; N2 on C3 equatorial; B7 on C6 axial | 0.00 |
| 2 | H12-O1-N2-C3 125°; O1-N2-C3-C4 -74°; C5-C6-B7-O8 30°; C6-B7-O8-H20 177°; C6-B7-O9-H21 -177°; N2 on C3 equatorial; B7 on C6 axial | 9.38 |
| 3 | H12-O1-N2-C3 124°; O1-N2-C3-C4 55°; C5-C6-B7-O8 29°; C6-B7-O8-H20 178°; C6-B7-O9-H21 -177°; N2 on C3 equatorial; B7 on C6 axial | 12.92 |

ON[C@@H]1CC[C@@H](B(O)O)CC1

| conformer | shape | ΔE (kJ/mol) |
| --- | --- | --- |
| 1 | H12-O1-N2-C3 -124°; O1-N2-C3-C4 -165°; C5-C6-B7-O8 -76°; C6-B7-O8-H20 -3°; C6-B7-O9-H21 -178°; N2 on C3 equatorial; B7 on C6 equatorial | 0.00 |
| 2 | H12-O1-N2-C3 -124°; O1-N2-C3-C4 -165°; C5-C6-B7-O8 -109°; C6-B7-O8-H20 179°; C6-B7-O9-H21 -179°; N2 on C3 equatorial; B7 on C6 equatorial | 11.07 |
| 3 | H12-O1-N2-C3 -123°; O1-N2-C3-C4 71°; C5-C6-B7-O8 177°; C6-B7-O8-H20 180°; C6-B7-O9-H21 -180°; N2 on C3 equatorial; B7 on C6 equatorial | 14.09 |
| 4 | H12-O1-N2-C3 -123°; O1-N2-C3-C4 71°; C5-C6-B7-O8 -170°; C6-B7-O8-H20 -178°; C6-B7-O9-H21 179°; N2 on C3 equatorial; B7 on C6 equatorial | 14.22 |
| 5 | H12-O1-N2-C3 127°; O1-N2-C3-C4 -77°; C5-C6-B7-O8 -87°; C6-B7-O8-H20 176°; C6-B7-O9-H21 -177° | 33.51 |

COC(=O)/C=C/C=C/C=O

| conformer | shape | ΔE (kJ/mol) |
| --- | --- | --- |
| 1 | C1-O2-C3-O4 0°; O2-C3-C5-C6 180°; C5-C6-C7-C8 -180°; C7-C8-C9-O10 -180° | 0.00 |
| 2 | C1-O2-C3-O4 0°; O2-C3-C5-C6 0°; C5-C6-C7-C8 -180°; C7-C8-C9-O10 -180° | 2.44 |
| 3 | C1-O2-C3-O4 0°; O2-C3-C5-C6 -180°; C5-C6-C7-C8 180°; C7-C8-C9-O10 0° | 6.60 |
| 4 | C1-O2-C3-O4 0°; O2-C3-C5-C6 -179°; C5-C6-C7-C8 25°; C7-C8-C9-O10 179° | 11.95 |
| 5 | C1-O2-C3-O4 0°; O2-C3-C5-C6 0°; C5-C6-C7-C8 24°; C7-C8-C9-O10 179° | 15.15 |

18
COC(=O)/C=C/C=C/C=O conformer 1, 0.00 kJ/mol
C -3.43 -2.03 1.15
O -2.33 -1.71 0.29
C -1.53 -0.74 0.75
O -1.70 -0.17 1.80
C -0.42 -0.48 -0.19
C 0.49 0.46 0.08
C 1.60 0.77 -0.80
C 2.53 1.70 -0.53
C 3.62 1.95 -1.48
O 4.49 2.78 -1.30
H -4.05 -1.15 1.31
H -3.06 -2.38 2.11
H -3.99 -2.80 0.64
H -0.39 -1.06 -1.10
H 0.40 1.02 1.01
H 1.67 0.21 -1.73
H 2.51 2.29 0.37
H 3.60 1.33 -2.39

18
COC(=O)/C=C/C=C/C=O conformer 2, 2.44 kJ/mol
C -0.30 3.73 -0.42
O -0.21 2.31 -0.27
C 0.67 1.90 0.66
O 1.33 2.66 1.33
C 0.75 0.44 0.78
C 0.03 -0.42 0.04
C 0.13 -1.86 0.19
C -0.58 -2.73 -0.54
C -0.42 -4.17 -0.34
O -1.03 -5.02 -0.96
H -0.62 4.18 0.52
H -1.04 3.89 -1.19
H 0.66 4.14 -0.70
H 1.45 0.09 1.53
H -0.66 -0.03 -0.70
H 0.82 -2.23 0.93
H -1.29 -2.41 -1.30
H 0.31 -4.46 0.44

18
COC(=O)/C=C/C=C/C=O conformer 3, 6.60 kJ/mol
C -3.44 1.93 1.29
O -2.05 1.57 1.33
C -1.67 0.74 0.35
O -2.42 0.32 -0.50
C -0.23 0.41 0.47
C 0.35 -0.41 -0.42
C 1.75 -0.76 -0.35
C 2.35 -1.58 -1.23
C 3.78 -1.91 -1.13
O 4.51 -1.48 -0.26
H -3.59 2.60 2.13
H -4.06 1.05 1.38
H -3.67 2.43 0.36
H 0.32 0.86 1.28
H -0.26 -0.83 -1.21
H 2.35 -0.34 0.44
H 1.79 -2.03 -2.05
H 4.18 -2.59 -1.90

18
COC(=O)/C=C/C=C/C=O conformer 4, 11.95 kJ/mol
C -2.47 2.39 -2.00
O -1.61 1.86 -0.98
C -0.98 0.73 -1.33
O -1.11 0.19 -2.40
C -0.12 0.25 -0.23
C 0.60 -0.87 -0.38
C 1.47 -1.44 0.64
C 1.34 -1.27 1.97
C 2.30 -1.88 2.89
O 2.25 -1.76 4.09
H -1.91 2.58 -2.91
H -2.86 3.32 -1.59
H -3.27 1.69 -2.21
H -0.10 0.84 0.68
H 0.55 -1.37 -1.34
H 2.28 -2.07 0.29
H 0.54 -0.69 2.40
H 3.09 -2.49 2.41

COC(=O)/C=C/C=C\C=O

| conformer | shape | ΔE (kJ/mol) |
| --- | --- | --- |
| 1 | C1-O2-C3-O4 0°; O2-C3-C5-C6 180°; C5-C6-C7-C8 -180°; C7-C8-C9-O10 180° | 0.00 |
| 2 | C1-O2-C3-O4 0°; O2-C3-C5-C6 0°; C5-C6-C7-C8 -180°; C7-C8-C9-O10 180° | 2.66 |
| 3 | C1-O2-C3-O4 0°; O2-C3-C5-C6 0°; C5-C6-C7-C8 -180°; C7-C8-C9-O10 -1° | 5.87 |
| 4 | C1-O2-C3-O4 0°; O2-C3-C5-C6 179°; C5-C6-C7-C8 -44°; C7-C8-C9-O10 173° | 12.66 |
| 5 | C1-O2-C3-O4 -1°; O2-C3-C5-C6 -1°; C5-C6-C7-C8 -44°; C7-C8-C9-O10 173° | 16.23 |

18
COC(=O)/C=C/C=C\C=O conformer 1, 0.00 kJ/mol
C -1.72 -0.50 3.57
O -0.86 0.23 2.69
C -0.75 -0.29 1.45
O -1.33 -1.29 1.10
C 0.15 0.53 0.61
C 0.38 0.17 -0.66
C 1.26 0.94 -1.52
C 1.55 0.67 -2.81
C 1.02 -0.47 -3.57
O 1.32 -0.66 -4.73
H -2.73 -0.53 3.16
H -1.35 -1.52 3.69
H -1.69 0.03 4.51
H 0.60 1.40 1.06
H -0.11 -0.71 -1.03
H 1.71 1.82 -1.07
H 2.22 1.32 -3.36
H 0.34 -1.15 -3.06

18
COC(=O)/C=C/C=C\C=O conformer 2, 2.66 kJ/mol
C -1.03 2.26 2.43
O -0.65 1.34 1.39
C -1.50 1.32 0.35
O -2.49 2.01 0.28
C -1.09 0.37 -0.71
C 0.01 -0.40 -0.64
C 0.36 -1.31 -1.71
C 1.43 -2.13 -1.74
C 2.44 -2.23 -0.69
O 3.39 -2.99 -0.76
H -1.06 3.27 2.04
H -0.26 2.16 3.19
H -2.00 1.99 2.83
H -1.76 0.34 -1.56
H 0.64 -0.32 0.23
H -0.32 -1.33 -2.55
H 1.59 -2.77 -2.59
H 2.32 -1.59 0.20

18
COC(=O)/C=C/C=C\C=O conformer 3, 5.87 kJ/mol
C -2.25 -2.36 1.27
O -1.34 -1.41 0.69
C -1.44 -1.28 -0.64
O -2.23 -1.91 -1.31
C -0.51 -0.29 -1.20
C 0.36 0.42 -0.47
C 1.24 1.38 -1.10
C 2.16 2.16 -0.50
C 2.47 2.19 0.94
O 1.92 1.54 1.80
H -2.05 -2.34 2.33
H -2.06 -3.35 0.86
H -3.27 -2.07 1.05
H -0.58 -0.17 -2.27
H 0.42 0.29 0.60
H 1.14 1.48 -2.18
H 2.75 2.84 -1.11
H 3.28 2.89 1.22

18
COC(=O)/C=C/C=C\C=O conformer 4, 12.66 kJ/mol
C -2.80 0.23 2.36
O -1.57 -0.17 1.75
C -1.48 0.13 0.44
O -2.35 0.69 -0.18
C -0.18 -0.31 -0.11
C 0.10 -0.10 -1.40
C 1.34 -0.51 -2.06
C 2.59 -0.37 -1.59
C 2.95 0.36 -0.36
O 4.07 0.35 0.10
H -2.93 1.30 2.29
H -3.64 -0.26 1.87
H -2.73 -0.09 3.40
H 0.50 -0.82 0.56
H -0.67 0.35 -2.01
H 1.22 -0.97 -3.03
H 3.43 -0.75 -2.15
H 2.15 0.95 0.12